**Computed conformers (gas phase, atoms numbered as in the SMILES, hydrogens last, ±0.004 eV)**

CC(=O)OCNS(=O)(=O)c1cccc(F)c1:

conformer: shape | energy above the lowest (eV)
1: C1-C2-O4-C5 177°; C2-O4-C5-N6 -64°; O4-C5-N6-S7 -70°; C5-N6-S7-O8 -42°; N6-S7-C10-C11 -104° | 0.000
2: C1-C2-O4-C5 177°; C2-O4-C5-N6 -66°; O4-C5-N6-S7 -66°; C5-N6-S7-O8 -32°; N6-S7-C10-C11 -102°; hydrogen bond N6-H···O3 2.30 Å | 0.116
3: C1-C2-O4-C5 -176°; C2-O4-C5-N6 128°; O4-C5-N6-S7 -87°; C5-N6-S7-O8 -50°; N6-S7-C10-C11 -99° | 0.120
4: C1-C2-O4-C5 180°; C2-O4-C5-N6 68°; O4-C5-N6-S7 79°; C5-N6-S7-O8 -138°; N6-S7-C10-C11 90° | 0.121
5: C1-C2-O4-C5 167°; C2-O4-C5-N6 -110°; O4-C5-N6-S7 69°; C5-N6-S7-O8 -38°; N6-S7-C10-C11 -95° | 0.148

CC(=O)Oc1cccc(S(=O)(=O)NCC(C)C)c1:

1: C1-C2-O4-C5 -178°; C2-O4-C5-C6 -120°; C8-C9-S10-O11 -151°; C9-S10-N13-C14 63°; S10-N13-C14-C15 165° | 0.000
2: C1-C2-O4-C5 -178°; C2-O4-C5-C6 -123°; C8-C9-S10-O11 -151°; C9-S10-N13-C14 62°; S10-N13-C14-C15 166° | 0.003
3: C1-C2-O4-C5 -179°; C2-O4-C5-C6 -124°; C8-C9-S10-O11 -152°; C9-S10-N13-C14 -60°; S10-N13-C14-C15 -162° | 0.018
4: C1-C2-O4-C5 179°; C2-O4-C5-C6 125°; C8-C9-S10-O11 150°; C9-S10-N13-C14 60°; S10-N13-C14-C15 159° | 0.031
5: C1-C2-O4-C5 -178°; C2-O4-C5-C6 -123°; C8-C9-S10-O11 -10°; C9-S10-N13-C14 -81°; S10-N13-C14-C15 147° | 0.050

CC(=O)Oc1cccc(S(=O)(=O)NCC(N)=O)c1:

1: C1-C2-O4-C5 177°; C2-O4-C5-C6 117°; C8-C9-S10-O11 169°; C9-S10-N13-C14 -49°; S10-N13-C14-C15 97°; hydrogen bond N16-H···O3 2.07 Å | 0.000
2: C1-C2-O4-C5 -179°; C2-O4-C5-C6 -116°; C8-C9-S10-O11 -12°; C9-S10-N13-C14 -83°; S10-N13-C14-C15 103° | 0.159
3: C1-C2-O4-C5 -180°; C2-O4-C5-C6 -128°; C8-C9-S10-O11 -18°; C9-S10-N13-C14 -62°; S10-N13-C14-C15 -145° | 0.196
4: C1-C2-O4-C5 178°; C2-O4-C5-C6 126°; C8-C9-S10-O11 158°; C9-S10-N13-C14 -64°; S10-N13-C14-C15 -147° | 0.209
5: C1-C2-O4-C5 179°; C2-O4-C5-C6 58°; C8-C9-S10-O11 -165°; C9-S10-N13-C14 60°; S10-N13-C14-C15 -95° | 0.210